Reaction energies, computed (isolated molecules, 298.15 K, ±0.6 kcal/mol)

| reaction | type | ΔH (kcal/mol) |
| --- | --- | --- |
| CC(=O)CSCS + methanol, CO -> COC(C)(O)CSCS | addition of methanol to the carbonyl group | -9.4 |
| CC(=O)CSCS + water, O -> CC(O)(O)CSCS | hydration of the carbonyl group | -7.3 |
| CC(=O)CSCS + hydrogen peroxide, OO -> CC(=O)CS(=O)CS + water, O | oxidation of the sulfur atom with hydrogen peroxide | -51.2 |
| CC(=O)CSCS + methylamine, CN -> CN=C(C)CSCS + water, O | imine formation with methylamine | -1.8 |
| CC(=O)NCSCN + hydrogen peroxide, OO -> CC(=O)NCS(=O)CN + water, O | oxidation of the sulfur atom with hydrogen peroxide | -53.9 |
| CC(=O)NCSCN + methane, C -> ethane, CC + NCSCNC=O | exchange of groups with methane | 9.0 |
| CC(=O)NCSCN + water, O -> acetic acid, CC(=O)O + NCSCN | hydrolysis of the C(=O)-N bond | 5.2 |
| CC(=O)NCSCN + chlorine, ClCl -> CC(=O)NC(Cl)SCN + hydrogen chloride, Cl | chlorination of a saturated carbon | -29.4 |